**Enthalpies of isomers, calculated (isolated molecules, 298.15 K)**

**C15H27N5O2S2 (±0.3 kcal/mol)**

isomer: relative enthalpy (kcal/mol)
CC[C@@H]1N[C@@H]2CCCS[C@H]2[C@H]1NC(=O)[C@@]1(/C=N/O)NSC[C@H]1NC: 0.0
CC[C@@H]1N[C@@H]2CCCS[C@H]2[C@H]1NC(=O)[C@]1(/C=N/O)NSC[C@@H]1NC: 1.3
CC[C@@H]1N[C@@H]2CCCS[C@H]2[C@@H]1NC(=O)[C@]1(/C=N\O)NSC[C@H]1NC: 4.6
CC[C@@H]1N[C@H]2CCCS[C@@H]2[C@@H]1NC(=O)[C@@]1(/C=N\O)NSC[C@@H]1NC: 6.6

**C9H15NO3Si (±0.6 kcal/mol)**

CC(=O)[C@@H]1C(=O)NC(=O)[C@H]1[Si](C)(C)C: 0.0
COC(=O)c1cc(O)c([Si](C)(C)C)[nH]1: 24.1

**C4H6ClNO2 (±0.4 kcal/mol)**

NC(=O)C(=O)CCCl: 0.0
CO[C@@](O)(Cl)CC#N: 20.7
CC(=O)O[N@@]1C[C@@H]1Cl: 65.9
O=NOC/C=C/CCl: 86.7

**C5H4N4O2S (±0.5 kcal/mol)**

COC(=O)Nc1nsc(C#N)n1: 0.0
N#Cc1ncncc1S(N)(=O)=O: 21.4
c1nscc1OCc1nnon1: 79.4
NS(=O)(=O)C#Cc1cncnn1: 82.6

**C7H13O2P (±0.2 kcal/mol)**

COC(=O)/C(C)=C/P(C)C: 0.0
COC(=O)/C(C)=C\P(C)C: 0.7

**C12H18ClN3O (±0.3 kcal/mol)**

CC(C)(CC(N)=O)[C@@H]1Cc2nc[nH]c2[C@H](Cl)C1: 0.0
CC(C)(CC(N)=O)[C@@H]1Cc2nc[nH]c2[C@@H](Cl)C1: 1.1

**C12H16OS (±0.2 kcal/mol)**

COC[C@@H]1C=CCC[C@H]1c1cccs1: 0.0
COC[C@@H]1C=CCC[C@@H]1c1cccs1: 0.9

**C11H16ClF4NO5S (±0.3 kcal/mol)**

C[C@@]1(Cl)[C@H](C(=O)O)CCC[C@H]([C@@](O)(F)S(N)(=O)=O)[C@H]1C(F)(F)F: 0.0
C[C@@]1(Cl)[C@@H](C(=O)O)CCC[C@@H]([C@](O)(F)S(N)(=O)=O)[C@@H]1C(F)(F)F: 0.2
C[C@@]1(Cl)[C@@H](C(=O)O)CCC[C@@H]([C@@](O)(F)S(N)(=O)=O)[C@H]1C(F)(F)F: 0.4
C[C@@]1(Cl)[C@@H](C(=O)O)CCC[C@H]([C@@](O)(F)S(N)(=O)=O)[C@@H]1C(F)(F)F: 0.4